Computed conformers (gas phase, atoms numbered as in the SMILES, hydrogens last, from a machine-learned potential, ±0.1 kcal/mol)

CS(=O)(=O)[C@H]1O[C@@H]1[C@@H]1CO1:

conformer: shape | ΔE (kcal/mol)
- 1: C1-S2-C5-O6 64°; O6-C7-C8-C9 26° | 0.00
- 2: C1-S2-C5-O6 62°; O6-C7-C8-C9 170° | 0.98
- 3: C1-S2-C5-O6 -163°; O6-C7-C8-C9 -34° | 5.00

C#CCC(=O)/C=C/COC(C)=O:

- 1: C2-C3-C4-O5 -133°; C3-C4-C6-C7 176°; C6-C7-C8-O9 -1°; C7-C8-O9-C10 179°; C8-O9-C10-C11 -180° | 0.00
- 2: C2-C3-C4-O5 -116°; C3-C4-C6-C7 1°; C6-C7-C8-O9 -1°; C7-C8-O9-C10 177°; C8-O9-C10-C11 179° | 0.32
- 3: C2-C3-C4-O5 -128°; C3-C4-C6-C7 175°; C6-C7-C8-O9 118°; C7-C8-O9-C10 -82°; C8-O9-C10-C11 176° | 0.67
- 4: C2-C3-C4-O5 -133°; C3-C4-C6-C7 180°; C6-C7-C8-O9 -130°; C7-C8-O9-C10 -175°; C8-O9-C10-C11 180° | 0.87
- 5: C2-C3-C4-O5 0°; C3-C4-C6-C7 180°; C6-C7-C8-O9 0°; C7-C8-O9-C10 180°; C8-O9-C10-C11 -180° | 0.94

C#CCC(=O)/C=C\COC(C)=O:

- 1: C2-C3-C4-O5 -136°; C3-C4-C6-C7 176°; C6-C7-C8-O9 -173°; C7-C8-O9-C10 -76°; C8-O9-C10-C11 -177° | 0.00
- 2: C2-C3-C4-O5 -133°; C3-C4-C6-C7 177°; C6-C7-C8-O9 -174°; C7-C8-O9-C10 -75°; C8-O9-C10-C11 -178° | 0.00
- 3: C2-C3-C4-O5 133°; C3-C4-C6-C7 -179°; C6-C7-C8-O9 -179°; C7-C8-O9-C10 -180°; C8-O9-C10-C11 179° | 0.28
- 4: C2-C3-C4-O5 132°; C3-C4-C6-C7 -179°; C6-C7-C8-O9 -178°; C7-C8-O9-C10 -178°; C8-O9-C10-C11 -178° | 0.31
- 5: C2-C3-C4-O5 -135°; C3-C4-C6-C7 132°; C6-C7-C8-O9 -117°; C7-C8-O9-C10 78°; C8-O9-C10-C11 -180° | 0.41

C(=C/c1nc[nH]n1)/c1ccccc1:

- 1: C1-C2-C3-N4 -11°; C2-C1-C8-C9 145° | 0.00
- 2: C1-C2-C3-N4 -177°; C2-C1-C8-C9 -143° | 0.41

C(=C\c1nc[nH]n1)/c1ccccc1:

- 1: C1-C2-C3-N4 0°; C2-C1-C8-C9 -180° | 0.00
- 2: C1-C2-C3-N4 180°; C2-C1-C8-C9 0° | 1.08

CC(=O)Oc1cc(C(=O)O)ccn1:

- 1: C1-C2-O4-C5 -178°; C2-O4-C5-C6 -79°; C6-C7-C8-O9 178°; C7-C8-O10-H18 180° | 0.00
- 2: C1-C2-O4-C5 174°; C2-O4-C5-C6 98°; C6-C7-C8-O9 0°; C7-C8-O10-H18 -180° | 0.01
- 3: C1-C2-O4-C5 23°; C2-O4-C5-C6 -139°; C6-C7-C8-O9 -179°; C7-C8-O10-H18 -180° | 2.85
- 4: C1-C2-O4-C5 -27°; C2-O4-C5-C6 143°; C6-C7-C8-O9 0°; C7-C8-O10-H18 -180° | 3.01